Conformers of CN1COCC[C@H]1NC(=O)[C@H]1CSC[C@@H]1[Si](C)(C)C (calculated, isolated molecules, atoms numbered as in the SMILES, hydrogens last, ±0.4 kJ/mol)

conformer	shape	ΔE (kJ/mol)
1	C6-C7-N8-C9 -144°; C7-N8-C9-O10 3°; N8-C9-C11-C12 -46°; C14-C15-Si16-C17 -78°; C1 on N2 axial; N8 on C7 equatorial	0.0
2	C6-C7-N8-C9 -75°; C7-N8-C9-O10 9°; N8-C9-C11-C12 -45°; C14-C15-Si16-C17 -66°; C1 on N2 axial; N8 on C7 equatorial	2.3
3	C6-C7-N8-C9 -91°; C7-N8-C9-O10 0°; N8-C9-C11-C12 -51°; C14-C15-Si16-C17 54°; C1 on N2 axial; N8 on C7 equatorial	2.7
4	C6-C7-N8-C9 -76°; C7-N8-C9-O10 12°; N8-C9-C11-C12 -61°; C14-C15-Si16-C17 -70°; C1 on N2 axial; N8 on C7 equatorial	2.9
5	C6-C7-N8-C9 -76°; C7-N8-C9-O10 8°; N8-C9-C11-C12 -26°; C14-C15-Si16-C17 180°; C1 on N2 axial; N8 on C7 equatorial	3.5